Geometry (calculated, isolated molecules, Å, at the energy minimum):

N#C/C=C/C=C/C=C/B(O)O, C7H8BNO2

Rotational constants (GHz): 6.965, 0.252, 0.243

19
N#C/C=C/C=C/C=C/B(O)O C7H8BNO2
B -1.664 -3.064 0.925
C 0.687 1.259 0.012
C -0.484 -0.868 0.411
H -0.051 0.022 -1.521
H 1.996 3.546 0.651
C 1.861 3.371 -0.407
H 1.110 2.132 -1.927
C -1.101 -1.979 -0.039
H -2.311 -4.281 -0.463
C 2.384 4.358 -1.294
H -1.933 -3.597 2.764
C 1.227 2.273 -0.859
H 0.802 1.400 1.081
N 2.810 5.168 -2.005
H -0.376 -0.722 1.481
O -2.268 -4.211 0.489
O -1.556 -2.869 2.267
C 0.059 0.158 -0.449
H -1.192 -2.096 -1.116

N#C/C=C/C=C/C=C\B(O)O, C7H8BNO2

Rotational constants (GHz): 3.631, 0.313, 0.288

19
N#C/C=C/C=C/C=C\B(O)O C7H8BNO2
C -1.198 0.079 3.472
H -0.722 0.238 -3.467
N -0.187 -0.168 5.838
B 1.408 -0.131 -2.781
H 1.320 -0.043 -4.737
H 3.158 -0.434 -2.030
C -0.119 0.106 -2.573
O 2.256 -0.305 -1.729
H -2.062 0.308 0.941
H 0.825 -0.151 0.003
H 0.614 -0.197 2.445
C -0.800 0.173 -1.408
C -0.450 -0.013 2.356
H -1.872 0.349 -1.438
C -0.996 0.124 1.029
H -2.262 0.265 3.421
O 1.956 -0.172 -4.034
C -0.632 -0.058 4.773
C -0.237 0.032 -0.083

N#C/C=C/C=C\C=C/B(O)O, C7H8BNO2

Rotational constants (GHz): 4.538, 0.312, 0.292

19
N#C/C=C/C=C\C=C/B(O)O C7H8BNO2
H 1.165 0.294 -1.180
H -3.368 0.501 -2.340
C 0.269 0.160 -0.592
C -4.645 0.128 -0.660
C -0.927 0.293 -1.210
C 1.645 -0.305 1.427
O 4.190 -0.455 1.569
C -3.371 0.279 -1.282
H 3.994 -0.713 2.469
B 3.077 -0.189 0.817
H 4.218 0.201 -0.688
H -2.285 -0.078 0.466
C 0.452 -0.154 0.810
H -0.443 -0.280 1.407
H -0.932 0.527 -2.268
N -5.685 0.007 -0.161
H 1.587 -0.546 2.485
C -2.223 0.147 -0.590
O 3.282 0.180 -0.478